## Bonds broken and formed, computed (isolated molecules, 298.15 K, bond dissociation enthalpies in kcal/mol, machine-learned potential, ±0.5 kcal/mol)

CC(S)C[N+](=O)[O-] + ClCl -> CC(S)C(Cl)[N+](=O)[O-] + Cl
Broken: C-H in CC(S)C[N+](=O)[O-] 95.4, Cl-Cl in ClCl 57.8
Formed: C-Cl in CC(S)C(Cl)[N+](=O)[O-] 74.9, H-Cl in Cl 103.0
ΔH = 153.2 - 177.9 = -24.7 kcal/mol

CC(=O)OCNCF + O -> CC(=O)O + OCNCF
Broken: C-O in CC(=O)OCNCF 101.8, O-H in O 118.6
Formed: C-O in CC(=O)O 109.3, O-H in OCNCF 108.1
ΔH = 220.4 - 217.4 = 3.0 kcal/mol

C=CCOC(=O)CC + S -> C=CCOC(=O)CS + C
Broken: C-C in C=CCOC(=O)CC 86.6, S-H in S 90.9
Formed: C-S in C=CCOC(=O)CS 69.1, C-H in C 104.7
ΔH = 177.5 - 173.8 = 3.7 kcal/mol